**Calculated conformers (isolated molecules, atoms numbered as in the SMILES, hydrogens last, ±0.004 eV)**

O=C(OCc1ccc([N+](=O)[O-])cc1)OC[C@@H]1CO1:

| conformer | shape | energy above the lowest (eV) |
| --- | --- | --- |
| 1 | O1-C2-O3-C4 2°; C2-O3-C4-C5 84°; O3-C4-C5-C6 83°; C7-C8-N9-O10 -178°; O1-C2-O14-C15 0° | 0.000 |
| 2 | O1-C2-O3-C4 4°; C2-O3-C4-C5 77°; O3-C4-C5-C6 57°; C7-C8-N9-O10 179°; O1-C2-O14-C15 2° | 0.004 |
| 3 | O1-C2-O3-C4 -3°; C2-O3-C4-C5 -82°; O3-C4-C5-C6 102°; C7-C8-N9-O10 1°; O1-C2-O14-C15 0° | 0.012 |
| 4 | O1-C2-O3-C4 6°; C2-O3-C4-C5 78°; O3-C4-C5-C6 73°; C7-C8-N9-O10 178°; O1-C2-O14-C15 -3° | 0.013 |
| 5 | O1-C2-O3-C4 4°; C2-O3-C4-C5 82°; O3-C4-C5-C6 80°; C7-C8-N9-O10 180°; O1-C2-O14-C15 0° | 0.023 |

C#C[C@@]1([N+](=O)[O-])C[C@@H](C#N)C[C@@H](C(N)=O)c2snnc21:

| conformer | shape | energy above the lowest (eV) |
| --- | --- | --- |
| 1 | C2-C3-N4-O5 65°; C11-C12-C13-N14 -80°; C12-C13-N14-H28 -11° | 0.000 |
| 2 | C2-C3-N4-O5 -125°; C11-C12-C13-N14 -76°; C12-C13-N14-H28 166° | 0.077 |
| 3 | C2-C3-N4-O5 -159°; C11-C12-C13-N14 157°; C12-C13-N14-H28 -14° | 0.112 |
| 4 | C2-C3-N4-O5 -128°; C11-C12-C13-N14 69°; C12-C13-N14-H28 -2° | 0.158 |
| 5 | C2-C3-N4-O5 7°; C11-C12-C13-N14 -160°; C12-C13-N14-H28 10° | 0.185 |